Relaxed molecules: calculated positions (bohr); atoms in the order of the SMILES, hydrogens last

**FC(F)(F)O/C=C/C=C/C1CC1**

atom x y z
F1 -7.503 -4.193 2.815
C2 -6.710 -2.555 4.561
F3 -7.391 -3.390 6.805
F4 -7.909 -0.378 4.114
O5 -4.184 -2.283 4.552
C6 -3.151 -1.392 2.314
C7 -0.652 -1.327 2.038
C8 0.539 -0.385 -0.242
C9 3.048 -0.298 -0.562
C10 4.368 0.690 -2.816
C11 5.070 3.457 -2.933
C12 3.082 2.407 -4.669
H13 -4.483 -0.760 0.904
H14 0.533 -2.000 3.566
H15 -0.698 0.258 -1.743
H16 4.252 -0.986 0.953
H17 5.768 -0.575 -3.602
H18 6.886 3.953 -3.721
H19 4.434 4.629 -1.393
H20 1.149 2.941 -4.304
H21 3.549 2.186 -6.641

Bonds of each atom but hydrogen, with their lengths:
F1: C2 2.522
C2: F1 2.522, F3 2.489, F4 2.525, O5 2.541
F3: C2 2.489
F4: C2 2.525
O5: C2 2.541, C6 2.621
C6: O5 2.621, C7 2.515, H13 2.040
C7: C6 2.515, C8 2.739, H14 2.047
C8: C7 2.739, C9 2.531, H15 2.049
C9: C8 2.531, C10 2.793, H16 2.054
C10: C9 2.793, C11 2.857, C12 2.835, H17 2.044
C11: C10 2.857, C12 2.840, H18 2.041, H19 2.037
C12: C10 2.835, C11 2.840, H20 2.038, H21 2.039

Double bonds: C6=C7, C8=C9

C6=C7 E: O5 and C8 on opposite sides
C8=C9 E: C7 and C10 on opposite sides

**CC(=O)OCC=O**

atom x y z
C1 0.949 1.113 3.936
C2 1.079 -0.136 1.404
O3 2.967 -0.695 0.275
O4 -1.274 -0.606 0.502
C5 -1.318 -1.550 -1.993
C6 -0.772 0.486 -3.913
O7 -0.359 2.655 -3.381
H8 -0.007 2.922 3.741
H9 -0.148 -0.045 5.232
H10 2.847 1.390 4.656
H11 -3.214 -2.285 -2.316
H12 0.043 -3.077 -2.248
H13 -0.798 -0.170 -5.895

Bonds of each atom but hydrogen, with their lengths:
C1: C2 2.826, H8 2.055, H9 2.055, H10 2.049
C2: C1 2.826, O3 2.270, O4 2.563
O3: C2 2.270
O4: C2 2.563, C5 2.668
C5: O4 2.668, C6 2.851, H11 2.059, H12 2.061
C6: C5 2.851, O7 2.271, H13 2.088
O7: C6 2.271

Double bonds: C2=O3, C6=O7

**CC(=O)N[C@@H]1CCC=C1N**

atom x y z
C1 3.081 -5.586 0.558
C2 2.795 -2.756 0.707
O3 4.625 -1.344 0.674
N4 0.398 -1.880 0.875
C5 -0.184 0.801 0.936
C6 -2.874 1.290 1.891
C7 -3.783 3.648 0.458
C8 -2.135 3.660 -1.862
C9 -0.159 2.096 -1.611
N10 1.773 1.540 -3.284
H11 1.324 -6.595 0.900
H12 3.784 -6.068 -1.315
H13 4.491 -6.173 1.931
H14 -1.037 -3.103 0.647
H15 1.241 1.673 2.149
H16 -2.960 1.480 3.937
H17 -4.056 -0.315 1.354
H18 -3.502 5.354 1.585
H19 -5.795 3.544 0.025
H20 -2.452 4.891 -3.460
H21 3.403 1.029 -2.429
H22 2.024 2.814 -4.672

Bonds of each atom but hydrogen, with their lengths:
C1: C2 2.848, H11 2.055, H12 2.058, H13 2.054
C2: C1 2.848, O3 2.312, N4 2.558
O3: C2 2.312
N4: C2 2.558, C5 2.744, H14 1.899
C5: N4 2.744, C6 2.896, C9 2.857, H15 2.065
C6: C5 2.896, C7 2.905, H16 2.057, H17 2.064
C7: C6 2.905, C8 2.846, H18 2.064, H19 2.061
C8: C7 2.846, C9 2.533, H20 2.042
C9: C5 2.857, C8 2.533, N10 2.615
N10: C9 2.615, H21 1.910, H22 1.901

Double bonds: C2=O3, C8=C9